Vibrations, calculated (gas phase, harmonic):

C#CCCC[C@H](Cl)C(F)F, C7H9ClF2

Harmonic vibrations (cm^-1): 37, 45, 86, 136, 148, 201, 228, 248, 333, 346, 383, 446, 543, 572, 651, 654, 681, 718, 795, 867, 916, 938, 1009, 1051, 1097, 1106, 1131, 1182, 1206, 1214, 1278, 1308, 1342, 1364, 1391, 1393, 1415, 1431, 1485, 1493, 1498, 2174, 3048, 3058, 3060, 3090, 3101, 3108, 3116, 3120, 3463
Zero-point energy: 92.5 kcal/mol
Entropy at 298.15 K (vibrations below 60 cm^-1 counted as 60): 434.3 J/(mol K)
Rotational constants (GHz): 1.423, 0.768, 0.581

CC(=O)[C@]12C[C@H]1SCC[C@H]2CCO, C10H16O2S

Harmonic vibrations (cm^-1): 54, 75, 116, 133, 173, 183, 191, 205, 258, 272, 294, 360, 385, 396, 440, 472, 513, 531, 543, 572, 619, 650, 688, 725, 806, 859, 867, 900, 925, 939, 964, 973, 1012, 1047, 1056, 1068, 1072, 1092, 1101, 1117, 1128, 1147, 1182, 1218, 1221, 1265, 1290, 1321, 1323, 1333, 1355, 1384, 1393, 1400, 1402, 1418, 1441, 1471, 1474, 1476, 1486, 1491, 1498, 1517, 1732, 2991, 3017, 3026, 3048, 3049, 3053, 3069, 3079, 3088, 3113, 3126, 3141, 3167, 3172, 3233, 3764
Zero-point energy: 156.0 kcal/mol
Entropy at 298.15 K (vibrations below 60 cm^-1 counted as 60): 469.2 J/(mol K)
Rotational constants (GHz): 1.039, 0.574, 0.446

CC(=O)[C@]12C[C@H]1SCC[C@@H]2CCO, C10H16O2S

Harmonic vibrations (cm^-1): 50, 72, 88, 108, 162, 164, 174, 196, 211, 265, 275, 299, 355, 369, 420, 435, 463, 521, 544, 564, 633, 651, 703, 720, 789, 832, 852, 908, 923, 960, 964, 978, 996, 1021, 1053, 1060, 1074, 1094, 1106, 1114, 1125, 1147, 1175, 1210, 1228, 1258, 1282, 1311, 1322, 1328, 1353, 1373, 1381, 1398, 1406, 1421, 1432, 1472, 1474, 1486, 1486, 1496, 1498, 1515, 1737, 3014, 3028, 3040, 3045, 3059, 3068, 3090, 3093, 3101, 3117, 3120, 3150, 3153, 3164, 3244, 3840
Zero-point energy: 155.5 kcal/mol
Entropy at 298.15 K (vibrations below 60 cm^-1 counted as 60): 481.7 J/(mol K)
Rotational constants (GHz): 0.839, 0.627, 0.528